Calculated electron affinities of radicals (gas phase, 298.15 K, ±0.5 kcal/mol)

{"radical": "C=C(COC=CC[O])c1ccc(C#N)cc1", "anion": "C=C(COC=CC[O-])c1ccc(C#N)cc1", "electron_affinity_kcal_per_mol": 49.3}
{"radical": "C[C](CO)S(C)=O", "anion": "C[C-](CO)S(C)=O", "electron_affinity_kcal_per_mol": 40.1}
{"radical": "CC(C[O])S(C)=O", "anion": "CC(C[O-])S(C)=O", "electron_affinity_kcal_per_mol": 59.2}
{"radical": "[CH2]S(=O)C(C)CO", "anion": "[CH2-]S(=O)C(C)CO", "electron_affinity_kcal_per_mol": 48.4}
{"radical": "C=C[CH]C(=O)C=C", "anion": "C=C[CH-]C(=O)C=C", "electron_affinity_kcal_per_mol": 43.7}
{"radical": "CC(C)(C)C1[CH]C(=O)N(C#N)C1", "anion": "CC(C)(C)C1[CH-]C(=O)N(C#N)C1", "electron_affinity_kcal_per_mol": 55.4}
{"radical": "NC(=O)[CH]C(=O)N=CC(=O)O", "anion": "NC(=O)[CH-]C(=O)N=CC(=O)O", "electron_affinity_kcal_per_mol": 84.9}
{"radical": "NC(=O)CC(=O)N=CC([O])=O", "anion": "NC(=O)CC(=O)N=CC(=O)[O-]", "electron_affinity_kcal_per_mol": 112.0}
{"radical": "[C]#CC=CC=C", "anion": "[C-]#CC=CC=C", "electron_affinity_kcal_per_mol": 71.8}
{"radical": "CC#CC=COP([O])(=O)O", "anion": "CC#CC=COP(=O)([O-])O", "electron_affinity_kcal_per_mol": 109.1}
{"radical": "CCc1cccc(C[CH]S(C)(=O)=O)c1", "anion": "CCc1cccc(C[CH-]S(C)(=O)=O)c1", "electron_affinity_kcal_per_mol": 48.2}
{"radical": "[CH2]S(=O)(=O)CCc1cccc(CC)c1", "anion": "[CH2-]S(=O)(=O)CCc1cccc(CC)c1", "electron_affinity_kcal_per_mol": 52.4}
{"radical": "[CH2]C(=O)C1CCCCC1N(C)C", "anion": "[CH2-]C(=O)C1CCCCC1N(C)C", "electron_affinity_kcal_per_mol": 42.9}
{"radical": "CC(=O)[C]1CCCCC1N(C)C", "anion": "CC(=O)[C-]1CCCCC1N(C)C", "electron_affinity_kcal_per_mol": 38.3}
{"radical": "[CH2]C(=O)OCC(C)(C)CO", "anion": "[CH2-]C(=O)OCC(C)(C)CO", "electron_affinity_kcal_per_mol": 44.3}
{"radical": "CC(=O)OCC(C)(C)C[O]", "anion": "CC(=O)OCC(C)(C)C[O-]", "electron_affinity_kcal_per_mol": 49.8}